Calculated deprotonation enthalpy by substituent (gas phase, 298.15 K, machine-learned potential, ±2 kJ/mol)

| substituent | molecule | product | deprotonation enthalpy (kJ/mol) |
| --- | --- | --- | --- |
| carboxy | O=C(O)C1C=CC=CC=C1 | O=C(O)[C-]1C=CC=CC=C1 | 1457 |
| methylsulfonyl | CS(=O)(=O)C1C=CC=CC=C1 | CS(=O)(=O)[C-]1C=CC=CC=C1 | 1459 |
| carbamoyl | NC(=O)C1C=CC=CC=C1 | NC(=O)[C-]1C=CC=CC=C1 | 1480 |
| methoxycarbonyl | COC(=O)C1C=CC=CC=C1 | COC(=O)[C-]1C=CC=CC=C1 | 1468 |
| formyl | O=CC1C=CC=CC=C1 | O=C[C-]1C=CC=CC=C1 | 1435 |
| methylsulfinyl | CS(=O)C1C=CC=CC=C1 | CS(=O)[C-]1C=CC=CC=C1 | 1492 |
| acetyl | CC(=O)C1C=CC=CC=C1 | CC(=O)[C-]1C=CC=CC=C1 | 1460 |
| cyano | N#CC1C=CC=CC=C1 | N#C[C-]1C=CC=CC=C1 | 1464 |
| nitro | O=[N+]([O-])C1C=CC=CC=C1 | O=[N+]([O-])[C-]1C=CC=CC=C1 | 1412 |